**Reaction energies (computed, gas phase, 298.15 K, ±2 to 5 kJ/mol)**

{"reaction": "O=[N+]([O-])PCc1cccs1 + chlorine, ClCl ⇌ O=[N+]([O-])PCc1sccc1Cl + hydrogen chloride, Cl", "type": "chlorination of the aromatic ring", "delta_h_kj_per_mol": -120.3, "delta_g_kj_per_mol": -117.7}
{"reaction": "O=[N+]([O-])PCc1cccs1 + methane, C ⇌ CP[N+](=O)[O-] + 2-methylthiophene, Cc1cccs1", "type": "exchange of groups with methane", "delta_h_kj_per_mol": 9.1, "delta_g_kj_per_mol": -4.2}
{"reaction": "O=[N+]([O-])PCc1cccs1 + chlorine, ClCl ⇌ O=[N+]([O-])PC(Cl)c1cccs1 + hydrogen chloride, Cl", "type": "chlorination of a saturated carbon", "delta_h_kj_per_mol": -104.8, "delta_g_kj_per_mol": -102.7}
{"reaction": "O=[N+]([O-])PCc1cccs1 + nitric acid, O[N+](=O)[O-] ⇌ O=[N+]([O-])PCc1cc([N+](=O)[O-])cs1 + water, O", "type": "nitration of the aromatic ring with nitric acid", "delta_h_kj_per_mol": -116.9, "delta_g_kj_per_mol": -110.6}
{"reaction": "O=[N+]([O-])PCc1cccs1 + chlorine, ClCl ⇌ O=[N+]([O-])PCc1ccc(Cl)s1 + hydrogen chloride, Cl", "type": "chlorination of the aromatic ring", "delta_h_kj_per_mol": -104.8, "delta_g_kj_per_mol": -102.8}
{"reaction": "O=[N+]([O-])PCc1cccs1 + nitric acid, O[N+](=O)[O-] ⇌ O=[N+]([O-])PCc1ccc([N+](=O)[O-])s1 + water, O", "type": "nitration of the aromatic ring with nitric acid", "delta_h_kj_per_mol": -108.6, "delta_g_kj_per_mol": -102.3}
{"reaction": "FC(F)(F)c1cocc1C1CC1 + chlorine, ClCl ⇌ FC(F)(F)c1cocc1C1(Cl)CC1 + hydrogen chloride, Cl", "type": "chlorination of a saturated carbon", "delta_h_kj_per_mol": -113.4, "delta_g_kj_per_mol": -109.4}
{"reaction": "FC(F)(F)c1cocc1C1CC1 + hydrogen, [H][H] ⇌ CCCc1cocc1C(F)(F)F", "type": "opening of the three-membered ring with hydrogen", "delta_h_kj_per_mol": -150.8, "delta_g_kj_per_mol": -118.5}
{"reaction": "FC(F)(F)c1cocc1C1CC1 + chlorine, ClCl ⇌ FC(F)(F)c1c(C2CC2)coc1Cl + hydrogen chloride, Cl", "type": "chlorination of the aromatic ring", "delta_h_kj_per_mol": -102.8, "delta_g_kj_per_mol": -100.3}
{"reaction": "FC(F)(F)c1cocc1C1CC1 + hydrogen, [H][H] ⇌ CC(C)c1cocc1C(F)(F)F", "type": "opening of the three-membered ring with hydrogen", "delta_h_kj_per_mol": -152.1, "delta_g_kj_per_mol": -118.5}
{"reaction": "FC(F)(F)c1cocc1C1CC1 + chlorine, ClCl ⇌ FC(F)(F)c1coc(Cl)c1C1CC1 + hydrogen chloride, Cl", "type": "chlorination of the aromatic ring", "delta_h_kj_per_mol": -109.2, "delta_g_kj_per_mol": -106.8}
{"reaction": "FC(F)(F)c1cocc1C1CC1 + nitric acid, O[N+](=O)[O-] ⇌ O=[N+]([O-])c1occ(C2CC2)c1C(F)(F)F + water, O", "type": "nitration of the aromatic ring with nitric acid", "delta_h_kj_per_mol": -79.0, "delta_g_kj_per_mol": -71.7}
{"reaction": "FC(F)(F)c1cocc1C1CC1 + nitric acid, O[N+](=O)[O-] ⇌ O=[N+]([O-])c1occ(C(F)(F)F)c1C1CC1 + water, O", "type": "nitration of the aromatic ring with nitric acid", "delta_h_kj_per_mol": -92.6, "delta_g_kj_per_mol": -84.3}
{"reaction": "FC(F)(F)c1cocc1C1CC1 + methane, C ⇌ Cc1cocc1C1CC1 + fluoroform, FC(F)F", "type": "exchange of groups with methane", "delta_h_kj_per_mol": 21.7, "delta_g_kj_per_mol": 12.9}
{"reaction": "CC(=O)CC(O)C(=O)CC(C)(C)C + methanol, CO ⇌ COC(C)(O)CC(O)C(=O)CC(C)(C)C", "type": "addition of methanol to the carbonyl group", "delta_h_kj_per_mol": -52.5, "delta_g_kj_per_mol": 7.2}
{"reaction": "CC(=O)CC(O)C(=O)CC(C)(C)C + hydrogen, [H][H] ⇌ CC(O)CC(O)C(=O)CC(C)(C)C", "type": "hydrogenation of the C=O bond", "delta_h_kj_per_mol": -63.0, "delta_g_kj_per_mol": -24.9}
{"reaction": "CC(=O)CC(O)C(=O)CC(C)(C)C + water, O ⇌ CC(=O)CC(O)C(O)(O)CC(C)(C)C", "type": "hydration of the carbonyl group", "delta_h_kj_per_mol": -17.9, "delta_g_kj_per_mol": 34.3}
{"reaction": "CC(=O)CC(O)C(=O)CC(C)(C)C + hydroxylamine, NO ⇌ CC(=O)CC(O)C(CC(C)(C)C)=NO + water, O", "type": "oxime formation", "delta_h_kj_per_mol": -34.8, "delta_g_kj_per_mol": -25.6}
{"reaction": "CC(=O)CC(O)C(=O)CC(C)(C)C + hydrogen cyanide, C#N ⇌ CC(C)(C)CC(=O)C(O)CC(C)(O)C#N", "type": "addition of hydrogen cyanide to the carbonyl group", "delta_h_kj_per_mol": -53.4, "delta_g_kj_per_mol": -3.5}
{"reaction": "CC(=O)CC(O)C(=O)CC(C)(C)C + hydroxylamine, NO ⇌ CC(CC(O)C(=O)CC(C)(C)C)=NO + water, O", "type": "oxime formation", "delta_h_kj_per_mol": -43.5, "delta_g_kj_per_mol": -36.5}
{"reaction": "CC(=O)CC(O)C(=O)CC(C)(C)C + methylamine, CN ⇌ CN=C(CC(C)(C)C)C(O)CC(C)=O + water, O", "type": "imine formation with methylamine", "delta_h_kj_per_mol": -3.5, "delta_g_kj_per_mol": 4.5}
{"reaction": "CC(=O)CC(O)C(=O)CC(C)(C)C + chlorine, ClCl ⇌ CC(=O)CC(O)C(=O)CC(C)(C)CCl + hydrogen chloride, Cl", "type": "chlorination of a saturated carbon", "delta_h_kj_per_mol": -123.4, "delta_g_kj_per_mol": -122.0}
{"reaction": "C#CN(C(=O)Nc1ccccc1)c1ccoc1 + water, O ⇌ C#CN(C(=O)O)c1ccoc1 + aniline, Nc1ccccc1", "type": "hydrolysis of the C(=O)-N bond", "delta_h_kj_per_mol": 19.2, "delta_g_kj_per_mol": 11.7}
{"reaction": "C#CN(C(=O)Nc1ccccc1)c1ccoc1 + chlorine, ClCl ⇌ C#CN(C(=O)Nc1ccccc1)c1ccoc1Cl + hydrogen chloride, Cl", "type": "chlorination of the aromatic ring", "delta_h_kj_per_mol": -102.3, "delta_g_kj_per_mol": -100.2}
{"reaction": "C#CN(C(=O)Nc1ccccc1)c1ccoc1 + water, O ⇌ C#CNc1ccoc1 + O=C(O)Nc1ccccc1", "type": "hydrolysis of the C(=O)-N bond", "delta_h_kj_per_mol": 7.0, "delta_g_kj_per_mol": -3.8}
{"reaction": "C#CN(C(=O)Nc1ccccc1)c1ccoc1 + hydrogen, [H][H] ⇌ C=CN(C(=O)Nc1ccccc1)c1ccoc1", "type": "hydrogenation of the C#C bond to C=C", "delta_h_kj_per_mol": -201.4, "delta_g_kj_per_mol": -164.7}
{"reaction": "C#CN(C(=O)Nc1ccccc1)c1ccoc1 + nitric acid, O[N+](=O)[O-] ⇌ C#CN(C(=O)Nc1ccccc1)c1ccoc1[N+](=O)[O-] + water, O", "type": "nitration of the aromatic ring with nitric acid", "delta_h_kj_per_mol": -90.8, "delta_g_kj_per_mol": -83.6}
{"reaction": "C#CN(C(=O)Nc1ccccc1)c1ccoc1 + chlorine, ClCl ⇌ C#CN(C(=O)Nc1ccccc1Cl)c1ccoc1 + hydrogen chloride, Cl", "type": "chlorination of the aromatic ring", "delta_h_kj_per_mol": -126.4, "delta_g_kj_per_mol": -122.7}
{"reaction": "C#CN(C(=O)Nc1ccccc1)c1ccoc1 + nitric acid, O[N+](=O)[O-] ⇌ C#CN(C(=O)Nc1ccc([N+](=O)[O-])cc1)c1ccoc1 + water, O", "type": "nitration of the aromatic ring with nitric acid", "delta_h_kj_per_mol": -129.7, "delta_g_kj_per_mol": -123.0}
{"reaction": "C=CCC#CCC(=O)O + methanol, CO ⇌ C=CCC#CCC(=O)OC + water, O", "type": "esterification with methanol", "delta_h_kj_per_mol": -21.0, "delta_g_kj_per_mol": -15.3}
{"reaction": "C=CCC#CCC(=O)O + methane, C ⇌ ethylene, C=C + CCC#CCC(=O)O", "type": "exchange of groups with methane", "delta_h_kj_per_mol": 22.4, "delta_g_kj_per_mol": 16.6}
{"reaction": "C=CCC#CCC(=O)O + hydrogen bromide, Br ⇌ O=C(O)CC#CCCCBr", "type": "addition of hydrogen bromide to the C=C bond", "delta_h_kj_per_mol": -77.1, "delta_g_kj_per_mol": -30.3}
{"reaction": "C=CCC#CCC(=O)O + hydrogen chloride, Cl ⇌ CC(Cl)CC#CCC(=O)O", "type": "addition of hydrogen chloride to the C=C bond", "delta_h_kj_per_mol": -76.0, "delta_g_kj_per_mol": -30.6}
{"reaction": "C=CCC#CCC(=O)O + methane, C ⇌ C=CCC#CC + acetic acid, CC(=O)O", "type": "exchange of groups with methane", "delta_h_kj_per_mol": -0.8, "delta_g_kj_per_mol": -13.8}
{"reaction": "C=CCC#CCC(=O)O + chlorine, ClCl ⇌ C=CC(Cl)C#CCC(=O)O + hydrogen chloride, Cl", "type": "chlorination of a saturated carbon", "delta_h_kj_per_mol": -106.1, "delta_g_kj_per_mol": -104.6}
{"reaction": "C=CCC#CCC(=O)O + hydrogen, [H][H] ⇌ C=CCC=CCC(=O)O", "type": "hydrogenation of the C#C bond to C=C", "delta_h_kj_per_mol": -168.2, "delta_g_kj_per_mol": -130.7}
{"reaction": "C=CCC#CCC(=O)O + water, O ⇌ O=C(O)CC#CCCCO", "type": "addition of water to the C=C bond", "delta_h_kj_per_mol": -39.8, "delta_g_kj_per_mol": 9.2}
{"reaction": "CN(C)c1cnccc1CCNC(=O)c1nnsn1 + methane, C ⇌ CCc1ccncc1N(C)C + CNC(=O)c1nnsn1", "type": "exchange of groups with methane", "delta_h_kj_per_mol": 33.4, "delta_g_kj_per_mol": 11.2}
{"reaction": "CN(C)c1cnccc1CCNC(=O)c1nnsn1 + chlorine, ClCl ⇌ CN(CCl)c1cnccc1CCNC(=O)c1nnsn1 + hydrogen chloride, Cl", "type": "chlorination of a saturated carbon", "delta_h_kj_per_mol": -127.0, "delta_g_kj_per_mol": -127.8}
{"reaction": "CN(C)c1cnccc1CCNC(=O)c1nnsn1 + chlorine, ClCl ⇌ CN(C)c1cncc(Cl)c1CCNC(=O)c1nnsn1 + hydrogen chloride, Cl", "type": "chlorination of the aromatic ring", "delta_h_kj_per_mol": -122.9, "delta_g_kj_per_mol": -119.9}
{"reaction": "CN(C)c1cnccc1CCNC(=O)c1nnsn1 + chlorine, ClCl ⇌ CN(C)c1cnc(Cl)cc1CCNC(=O)c1nnsn1 + hydrogen chloride, Cl", "type": "chlorination of the aromatic ring", "delta_h_kj_per_mol": -120.1, "delta_g_kj_per_mol": -121.7}
{"reaction": "CN(C)c1cnccc1CCNC(=O)c1nnsn1 + methane, C ⇌ CCNC(=O)c1nnsn1 + Cc1ccncc1N(C)C", "type": "exchange of groups with methane", "delta_h_kj_per_mol": 20.9, "delta_g_kj_per_mol": 2.3}
{"reaction": "CN(C)c1cnccc1CCNC(=O)c1nnsn1 + nitric acid, O[N+](=O)[O-] ⇌ CN(C)c1c(CCNC(=O)c2nnsn2)ccnc1[N+](=O)[O-] + water, O", "type": "nitration of the aromatic ring with nitric acid", "delta_h_kj_per_mol": -107.9, "delta_g_kj_per_mol": -101.9}
{"reaction": "CN(C)c1cnccc1CCNC(=O)c1nnsn1 + nitric acid, O[N+](=O)[O-] ⇌ CN(C)c1cnc([N+](=O)[O-])cc1CCNC(=O)c1nnsn1 + water, O", "type": "nitration of the aromatic ring with nitric acid", "delta_h_kj_per_mol": -124.7, "delta_g_kj_per_mol": -118.7}
{"reaction": "CN(C)c1cnccc1CCNC(=O)c1nnsn1 + chlorine, ClCl ⇌ CN(C)c1cnccc1C(Cl)CNC(=O)c1nnsn1 + hydrogen chloride, Cl", "type": "chlorination of a saturated carbon", "delta_h_kj_per_mol": -113.5, "delta_g_kj_per_mol": -113.8}
{"reaction": "O=C(O)CC(F)(F)F + methane, C ⇌ propionic acid, CCC(=O)O + fluoroform, FC(F)F", "type": "exchange of groups with methane", "delta_h_kj_per_mol": 18.0, "delta_g_kj_per_mol": 9.7}
{"reaction": "O=C(O)CC(F)(F)F + chlorine, ClCl ⇌ O=C(O)C(Cl)C(F)(F)F + hydrogen chloride, Cl", "type": "chlorination of a saturated carbon", "delta_h_kj_per_mol": -83.8, "delta_g_kj_per_mol": -81.4}
{"reaction": "O=C(O)CC(F)(F)F + methylamine, CN ⇌ CNC(=O)CC(F)(F)F + water, O", "type": "condensation of the acid with methylamine", "delta_h_kj_per_mol": -35.0, "delta_g_kj_per_mol": -32.9}
{"reaction": "O=C(O)CC(F)(F)F + methanol, CO ⇌ COC(=O)CC(F)(F)F + water, O", "type": "esterification with methanol", "delta_h_kj_per_mol": -22.2, "delta_g_kj_per_mol": -17.0}
{"reaction": "O=C(O)CC(F)(F)F ⇌ CC(F)(F)F + carbon dioxide, O=C=O", "type": "loss of carbon dioxide", "delta_h_kj_per_mol": -54.1, "delta_g_kj_per_mol": -95.4}
{"reaction": "O=C(O)CC(F)(F)F + methane, C ⇌ CCC(F)(F)F + formic acid, O=CO", "type": "exchange of groups with methane", "delta_h_kj_per_mol": 15.8, "delta_g_kj_per_mol": 7.8}
{"reaction": "c1nnnc2c1OCNC2 + chlorine, ClCl ⇌ ClC1NCOc2cnnnc21 + hydrogen chloride, Cl", "type": "chlorination of a saturated carbon", "delta_h_kj_per_mol": -121.3, "delta_g_kj_per_mol": -118.5}
{"reaction": "c1nnnc2c1OCNC2 + nitric acid, O[N+](=O)[O-] ⇌ O=[N+]([O-])c1nnnc2c1OCNC2 + water, O", "type": "nitration of the aromatic ring with nitric acid", "delta_h_kj_per_mol": -87.9, "delta_g_kj_per_mol": -83.9}
{"reaction": "c1nnnc2c1OCNC2 + chlorine, ClCl ⇌ Clc1nnnc2c1OCNC2 + hydrogen chloride, Cl", "type": "chlorination of the aromatic ring", "delta_h_kj_per_mol": -118.6, "delta_g_kj_per_mol": -116.5}
{"reaction": "c1nnnc2c1OCNC2 + chlorine, ClCl ⇌ ClC1NCc2nnncc2O1 + hydrogen chloride, Cl", "type": "chlorination of a saturated carbon", "delta_h_kj_per_mol": -129.2, "delta_g_kj_per_mol": -126.3}
{"reaction": "Cc1ccnc(O)c1F + nitric acid, O[N+](=O)[O-] ⇌ Cc1c([N+](=O)[O-])cnc(O)c1F + water, O", "type": "nitration of the aromatic ring with nitric acid", "delta_h_kj_per_mol": -108.3, "delta_g_kj_per_mol": -100.0}
{"reaction": "Cc1ccnc(O)c1F + chlorine, ClCl ⇌ Oc1nccc(CCl)c1F + hydrogen chloride, Cl", "type": "chlorination of a saturated carbon", "delta_h_kj_per_mol": -103.9, "delta_g_kj_per_mol": -100.0}
{"reaction": "Cc1ccnc(O)c1F + nitric acid, O[N+](=O)[O-] ⇌ Cc1cc([N+](=O)[O-])nc(O)c1F + water, O", "type": "nitration of the aromatic ring with nitric acid", "delta_h_kj_per_mol": -117.8, "delta_g_kj_per_mol": -112.5}
{"reaction": "Cc1ccnc(O)c1F + chlorine, ClCl ⇌ Cc1c(Cl)cnc(O)c1F + hydrogen chloride, Cl", "type": "chlorination of the aromatic ring", "delta_h_kj_per_mol": -116.7, "delta_g_kj_per_mol": -113.1}
{"reaction": "Cc1ccnc(O)c1F + chlorine, ClCl ⇌ Cc1cc(Cl)nc(O)c1F + hydrogen chloride, Cl", "type": "chlorination of the aromatic ring", "delta_h_kj_per_mol": -124.2, "delta_g_kj_per_mol": -121.9}
{"reaction": "CC(C)(C)C1C=CCC1 + chlorine, ClCl ⇌ CC(C)(CCl)C1C=CCC1 + hydrogen chloride, Cl", "type": "chlorination of a saturated carbon", "delta_h_kj_per_mol": -121.9, "delta_g_kj_per_mol": -118.9}
{"reaction": "CC(C)(C)C1C=CCC1 + water, O ⇌ CC(C)(C)C1CCC(O)C1", "type": "addition of water to the C=C bond", "delta_h_kj_per_mol": -35.8, "delta_g_kj_per_mol": 11.2}
{"reaction": "CC(C)(C)C1C=CCC1 + chlorine, ClCl ⇌ CC(C)(C)C1C=CCC1Cl + hydrogen chloride, Cl", "type": "chlorination of a saturated carbon", "delta_h_kj_per_mol": -127.7, "delta_g_kj_per_mol": -126.6}
{"reaction": "CC(C)(C)C1C=CCC1 + bromine, BrBr ⇌ CC(C)(C)C1CCC(Br)C1Br", "type": "addition of bromine to the C=C bond", "delta_h_kj_per_mol": -121.5, "delta_g_kj_per_mol": -72.5}
{"reaction": "CC(C)(C)C1C=CCC1 + methane, C ⇌ ethane, CC + CC(C)C1C=CCC1", "type": "exchange of groups with methane", "delta_h_kj_per_mol": 18.6, "delta_g_kj_per_mol": 11.7}
{"reaction": "CC(C)(C)C1C=CCC1 + methane, C ⇌ isobutane, CC(C)C + CC1C=CCC1", "type": "exchange of groups with methane", "delta_h_kj_per_mol": 17.3, "delta_g_kj_per_mol": 7.5}
{"reaction": "CC(C)(C)C1C=CCC1 + hydrogen bromide, Br ⇌ CC(C)(C)C1CCCC1Br", "type": "addition of hydrogen bromide to the C=C bond", "delta_h_kj_per_mol": -66.5, "delta_g_kj_per_mol": -20.9}
{"reaction": "CC(C)(C)C1C=CCC1 + hydrogen, [H][H] ⇌ tert-butylcyclopentane, CC(C)(C)C1CCCC1", "type": "hydrogenation of the C=C bond", "delta_h_kj_per_mol": -108.4, "delta_g_kj_per_mol": -73.2}
{"reaction": "OB(O)CC(O)(O)O + methane, C ⇌ CCB(O)O + OC(O)O", "type": "exchange of groups with methane", "delta_h_kj_per_mol": 50.1, "delta_g_kj_per_mol": 37.2}
{"reaction": "OB(O)CC(O)(O)O + methane, C ⇌ CB(O)O + CC(O)(O)O", "type": "exchange of groups with methane", "delta_h_kj_per_mol": 15.3, "delta_g_kj_per_mol": 1.4}
{"reaction": "OB(O)CC(O)(O)O ⇌ OB(O)C=C(O)O + water, O", "type": "loss of water", "delta_h_kj_per_mol": 40.1, "delta_g_kj_per_mol": -4.7}
{"reaction": "OB(O)CC(O)(O)O + chlorine, ClCl ⇌ OB(O)C(Cl)C(O)(O)O + hydrogen chloride, Cl", "type": "chlorination of a saturated carbon", "delta_h_kj_per_mol": -112.0, "delta_g_kj_per_mol": -110.1}
{"reaction": "OCc1cnccc1Cc1ccccc1 + nitric acid, O[N+](=O)[O-] ⇌ O=[N+]([O-])c1cccc(Cc2ccncc2CO)c1 + water, O", "type": "nitration of the aromatic ring with nitric acid", "delta_h_kj_per_mol": -126.8, "delta_g_kj_per_mol": -119.8}
{"reaction": "OCc1cnccc1Cc1ccccc1 + nitric acid, O[N+](=O)[O-] ⇌ O=[N+]([O-])c1ccccc1Cc1ccncc1CO + water, O", "type": "nitration of the aromatic ring with nitric acid", "delta_h_kj_per_mol": -117.2, "delta_g_kj_per_mol": -108.4}
{"reaction": "OCc1cnccc1Cc1ccccc1 + chlorine, ClCl ⇌ OCc1cnccc1C(Cl)c1ccccc1 + hydrogen chloride, Cl", "type": "chlorination of a saturated carbon", "delta_h_kj_per_mol": -111.5, "delta_g_kj_per_mol": -109.2}
{"reaction": "OCc1cnccc1Cc1ccccc1 + chlorine, ClCl ⇌ OC(Cl)c1cnccc1Cc1ccccc1 + hydrogen chloride, Cl", "type": "chlorination of a saturated carbon", "delta_h_kj_per_mol": -134.3, "delta_g_kj_per_mol": -131.5}
{"reaction": "OCc1cnccc1Cc1ccccc1 + methane, C ⇌ toluene, Cc1ccccc1 + Cc1ccncc1CO", "type": "exchange of groups with methane", "delta_h_kj_per_mol": 12.7, "delta_g_kj_per_mol": -3.3}
{"reaction": "OCc1cnccc1Cc1ccccc1 + chlorine, ClCl ⇌ OCc1cnccc1Cc1ccc(Cl)cc1 + hydrogen chloride, Cl", "type": "chlorination of the aromatic ring", "delta_h_kj_per_mol": -122.0, "delta_g_kj_per_mol": -119.8}
{"reaction": "OCc1cnccc1Cc1ccccc1 ⇌ O=Cc1cnccc1Cc1ccccc1 + hydrogen, [H][H]", "type": "loss of hydrogen from the alcohol", "delta_h_kj_per_mol": 66.5, "delta_g_kj_per_mol": 29.3}
{"reaction": "OCc1cnccc1Cc1ccccc1 + methane, C ⇌ methanol, CO + Cc1cnccc1Cc1ccccc1", "type": "exchange of groups with methane", "delta_h_kj_per_mol": 20.0, "delta_g_kj_per_mol": 9.5}